Calculated bonds broken and formed (isolated molecules, 298.15 K, bond dissociation enthalpies in kJ/mol, ±2 kJ/mol):

O=P(O)(O)OCC1CO1 + methane, C → methyl phosphate, COP(=O)(O)O + methyloxirane, CC1CO1: ΔH 32 kJ/mol
  broken: O-C in O=P(O)(O)OCC1CO1 392, C-H in methane, C 438
  formed: O-C in methyl phosphate, COP(=O)(O)O 381, C-H in methyloxirane, CC1CO1 417